# Conformers (calculated, gas phase, atoms numbered as in the SMILES, hydrogens last, machine-learned potential, ±0.1 kcal/mol)

## C[C@H](Cc1ccccc1)C1CC1

{"conformer": "1", "shape": "C1-C2-C3-C4 63°; C2-C3-C4-C5 -104°; C1-C2-C10-C11 -83°", "relative_energy_kcal_per_mol": 0.00}
{"conformer": "2", "shape": "C1-C2-C3-C4 173°; C2-C3-C4-C5 -78°; C1-C2-C10-C11 -80°", "relative_energy_kcal_per_mol": 0.04}
{"conformer": "3", "shape": "C1-C2-C3-C4 -64°; C2-C3-C4-C5 92°; C1-C2-C10-C11 -85°", "relative_energy_kcal_per_mol": 0.25}
{"conformer": "4", "shape": "C1-C2-C3-C4 175°; C2-C3-C4-C5 99°; C1-C2-C10-C11 48°", "relative_energy_kcal_per_mol": 1.39}
{"conformer": "5", "shape": "C1-C2-C3-C4 64°; C2-C3-C4-C5 -105°; C1-C2-C10-C11 -27°", "relative_energy_kcal_per_mol": 1.62}

## C[C@H](Cc1ccccc1)CC(F)(F)F

{"conformer": "1", "shape": "C1-C2-C3-C4 174°; C2-C3-C4-C5 -70°; C1-C2-C10-C11 -64°; C2-C10-C11-F12 -48°", "relative_energy_kcal_per_mol": 0.00}
{"conformer": "2", "shape": "C1-C2-C3-C4 -63°; C2-C3-C4-C5 -93°; C1-C2-C10-C11 -161°; C2-C10-C11-F12 -67°", "relative_energy_kcal_per_mol": 0.27}
{"conformer": "3", "shape": "C1-C2-C3-C4 64°; C2-C3-C4-C5 -108°; C1-C2-C10-C11 -65°; C2-C10-C11-F12 -49°", "relative_energy_kcal_per_mol": 0.39}
{"conformer": "4", "shape": "C1-C2-C3-C4 59°; C2-C3-C4-C5 72°; C1-C2-C10-C11 -172°; C2-C10-C11-F12 47°", "relative_energy_kcal_per_mol": 0.40}
{"conformer": "5", "shape": "C1-C2-C3-C4 -65°; C2-C3-C4-C5 -93°; C1-C2-C10-C11 -67°; C2-C10-C11-F12 -51°", "relative_energy_kcal_per_mol": 0.74}

## C[C@H](Cc1ccccc1)CC1CC1

{"conformer": "1", "shape": "C1-C2-C3-C4 173°; C2-C3-C4-C5 -69°; C1-C2-C10-C11 -64°; C2-C10-C11-C12 -151°", "relative_energy_kcal_per_mol": 0.00}
{"conformer": "2", "shape": "C1-C2-C3-C4 62°; C2-C3-C4-C5 -107°; C1-C2-C10-C11 -63°; C2-C10-C11-C12 -149°", "relative_energy_kcal_per_mol": 0.28}
{"conformer": "3", "shape": "C1-C2-C3-C4 64°; C2-C3-C4-C5 -106°; C1-C2-C10-C11 -171°; C2-C10-C11-C12 149°", "relative_energy_kcal_per_mol": 0.28}
{"conformer": "4", "shape": "C1-C2-C3-C4 63°; C2-C3-C4-C5 -107°; C1-C2-C10-C11 -61°; C2-C10-C11-C12 92°", "relative_energy_kcal_per_mol": 0.44}
{"conformer": "5", "shape": "C1-C2-C3-C4 173°; C2-C3-C4-C5 -70°; C1-C2-C10-C11 -62°; C2-C10-C11-C12 163°", "relative_energy_kcal_per_mol": 0.44}

## C[C@H](Cc1ccccc1)CS(C)(=O)=O

{"conformer": "1", "shape": "C1-C2-C3-C4 -65°; C2-C3-C4-C5 85°; C1-C2-C10-S11 -161°; C2-C10-S11-C12 173°", "relative_energy_kcal_per_mol": 0.00}
{"conformer": "2", "shape": "C1-C2-C3-C4 172°; C2-C3-C4-C5 107°; C1-C2-C10-S11 -89°; C2-C10-S11-C12 -73°", "relative_energy_kcal_per_mol": 0.02}
{"conformer": "3", "shape": "C1-C2-C3-C4 177°; C2-C3-C4-C5 113°; C1-C2-C10-S11 -68°; C2-C10-S11-C12 -164°", "relative_energy_kcal_per_mol": 0.44}
{"conformer": "4", "shape": "C1-C2-C3-C4 -65°; C2-C3-C4-C5 -92°; C1-C2-C10-S11 -163°; C2-C10-S11-C12 65°", "relative_energy_kcal_per_mol": 0.71}
{"conformer": "5", "shape": "C1-C2-C3-C4 63°; C2-C3-C4-C5 -107°; C1-C2-C10-S11 -168°; C2-C10-S11-C12 166°", "relative_energy_kcal_per_mol": 0.93}